Acidities of CCc1ccoc1CN (calculated, gas phase, 298.15 K, from a machine-learned potential, ±2 kJ/mol)

| ion formed | atom | deprotonation enthalpy (kJ/mol) |
| --- | --- | --- |
| CCc1ccoc1C[NH-] | N | 1636 |